# Bonds broken and formed (calculated, gas phase, 298.15 K, bond dissociation enthalpies in kJ/mol, from a machine-learned potential, ±2 kJ/mol)

CSCc1ccccc1 + Br -> CSC(Br)c1ccccc1 + [H][H]; broken C-H in CSCc1ccccc1 350.7, Br-H in Br 364.7; formed C-Br in CSC(Br)c1ccccc1 224.0, H-H in [H][H] 435.4; ΔH 715.4 - 659.4 = 56.0 kJ/mol